## Geometry (calculated, isolated molecules, Å, at the energy minimum)

37
C9H16N10OS
C -5.0165 0.2626 0.4366
H 2.9546 0.5327 -1.3354
N 0.8874 -0.9994 -2.1056
H 3.3994 0.6578 0.3673
N -0.1693 3.7905 0.6414
C -1.7988 -0.4585 0.1903
C 4.7639 -1.3334 -0.6022
H 5.1025 -2.3661 -0.6437
H 1.1072 1.2271 0.0351
O -3.5856 1.3586 2.0039
H 0.6969 -2.0152 2.3550
C -3.7328 0.8831 0.9003
H -5.4751 0.9267 -0.2981
H 5.0199 -0.8430 -1.5488
H -2.4896 -1.2990 0.2167
C 0.4799 -0.5257 -0.9466
C 2.8281 0.0632 -0.3510
C -1.6606 2.0232 0.0534
H 2.8476 -1.8240 -1.0279
H 5.3083 -0.8305 0.1968
N -0.2136 -1.5019 -2.7195
C 1.3564 0.1617 0.0527
C -2.5710 0.8509 -0.0850
N 1.0451 -0.3112 1.4032
S -1.2259 2.8117 1.4937
H 2.0109 -2.0866 1.3417
N 1.0602 -1.7452 1.4519
N -0.8421 -0.7388 -0.8517
H -4.8289 -0.6859 -0.0663
H -2.9372 0.8190 -1.1115
N -0.1844 3.5215 -0.6094
H -1.2604 -0.3904 1.1326
N -1.2543 -1.3524 -1.9791
H 1.7506 0.0770 2.0228
N -1.0176 2.5146 -0.9790
H -5.6913 0.1253 1.2749
N 3.3363 -1.3000 -0.3095
SMILES: CNC[C@H](NN)c1nnnn1C[C@@H](C(C)=O)c1nnns1

36
C8H14BN5O8
H 0.0723 -3.0895 -0.7290
H 1.2110 -4.0296 2.1509
O 0.6079 2.2022 1.1587
O 1.1699 -2.0160 -2.8207
C -0.0066 0.9765 -2.9092
C -3.6239 2.6161 1.2600
H 2.1127 -3.7922 -0.1471
C -0.5544 2.2742 -3.0506
H 0.9758 2.0264 0.2858
N 1.6801 -1.3515 -1.9383
N 1.4836 -0.0919 0.0638
H -0.3827 2.9818 -3.8435
N 1.8745 -2.9815 0.4032
O 2.8103 -0.8979 -1.9490
O -2.0386 0.5861 0.7431
H -4.2945 1.7644 1.3281
B 0.5713 1.0570 1.8875
H -2.9532 2.6178 2.1146
H -0.1096 1.9024 3.4788
N -1.3697 1.5046 -1.2509
H 2.9480 -3.6945 2.0417
C -2.1114 1.4801 -0.0543
O 0.1515 1.0326 3.1769
H 0.6567 0.4550 -3.5740
O -0.4633 -0.6830 -1.1219
H 1.8203 -2.3865 2.4008
O -2.8690 2.5575 0.0419
C -0.5490 0.5165 -1.7430
H -4.1796 3.5437 1.2027
H 2.4555 -0.3834 0.1144
C 1.9585 -3.2985 1.8256
N -1.3748 2.5934 -2.0716
O 1.0058 -0.1703 1.4064
C 0.5924 -2.4506 -0.0160
H -0.0672 -2.2704 0.8305
C 0.7895 -1.1009 -0.6961
SMILES: CNC[C@](NOB(O)O)(Oc1ccnn1C(=O)OC)[N+](=O)[O-]